Computed geometry and vibrations (gas phase, Å, at the energy minimum):

O/N=C\n1cc(CF)cc1COC(F)(F)F, C8H8F4N2O2

24
O/N=C\n1cc(CF)cc1COC(F)(F)F
O -2.961 1.892 -0.517
N -2.717 1.283 0.717
C -1.634 0.609 0.748
N -0.674 0.390 -0.235
C -0.519 1.001 -1.467
C 0.605 0.502 -2.062
C 1.117 0.885 -3.400
F 0.942 -0.159 -4.308
C 1.170 -0.456 -1.169
C 0.377 -0.510 -0.061
C 0.514 -1.376 1.129
O 0.872 -0.552 2.267
C 0.903 -1.205 3.436
F 1.304 -0.368 4.372
F -0.302 -1.679 3.786
F 1.732 -2.253 3.417
H -3.804 2.322 -0.362
H -1.429 0.138 1.696
H -1.217 1.741 -1.804
H 2.184 1.102 -3.376
H 0.582 1.750 -3.787
H 2.055 -1.049 -1.332
H 1.308 -2.098 0.949
H -0.407 -1.910 1.362

Vibrational wavenumbers, cm⁻¹: 17, 32, 40, 50, 71, 117, 129, 159, 175, 198, 256, 292, 313, 398, 418, 428, 442, 462, 561, 580, 609, 624, 627, 655, 682, 736, 772, 818, 846, 890, 898, 908, 956, 989, 1003, 1019, 1044, 1052, 1153, 1182, 1190, 1232, 1260, 1271, 1291, 1312, 1352, 1372, 1396, 1420, 1430, 1444, 1460, 1518, 1519, 1576, 1648, 1729, 3064, 3065, 3119, 3132, 3240, 3248, 3320, 3840
Zero-point energy: 443 kJ/mol
Entropy at 298.15 K (vibrations below 60 cm^-1 counted as 60): 522.2 J/(mol K)
Rotational constants (GHz): 0.756, 0.269, 0.210

O/N=C/n1cc(S)nn1, C3H4N4OS

13
O/N=C/n1cc(S)nn1
O -1.809 1.289 -2.766
N -0.791 0.956 -1.875
C -1.266 0.288 -0.904
N -0.401 -0.139 0.101
C 0.938 0.047 0.241
C 1.231 -0.593 1.416
S 2.773 -0.755 2.215
N 0.080 -1.128 1.927
N -0.904 -0.851 1.128
H -1.340 1.776 -3.447
H -2.302 0.009 -0.773
H 1.522 0.588 -0.478
H 2.268 -1.486 3.214

Vibrational wavenumbers, cm⁻¹: 87, 102, 118, 138, 245, 279, 375, 376, 401, 470, 527, 645, 702, 789, 864, 931, 934, 1005, 1017, 1054, 1130, 1239, 1255, 1291, 1317, 1438, 1508, 1554, 1712, 2716, 3203, 3304, 3844
Zero-point energy: 219 kJ/mol
Entropy at 298.15 K (vibrations below 60 cm^-1 counted as 60): 389.2 J/(mol K)
Rotational constants (GHz): 4.802, 0.635, 0.560

O/N=C/n1cc2cccnc2n1, C7H6N4O

18
O/N=C/n1cc2cccnc2n1
O -2.831 -2.706 2.588
N -1.695 -2.070 2.090
C -2.010 -1.317 1.117
N -1.008 -0.586 0.474
C 0.317 -0.566 0.755
C 0.871 0.308 -0.165
C 2.162 0.803 -0.464
C 2.245 1.685 -1.504
C 1.070 2.062 -2.227
N -0.144 1.630 -1.988
C -0.233 0.754 -0.955
N -1.384 0.200 -0.557
H -2.476 -3.237 3.304
H -3.005 -1.177 0.719
H 0.724 -1.154 1.557
H 3.033 0.500 0.098
H 3.193 2.110 -1.798
H 1.172 2.764 -3.046

Vibrational wavenumbers, cm⁻¹: 61, 123, 129, 222, 258, 365, 367, 368, 385, 451, 525, 578, 600, 633, 645, 767, 771, 790, 820, 883, 937, 941, 964, 990, 1015, 1021, 1035, 1145, 1181, 1252, 1261, 1315, 1374, 1385, 1408, 1430, 1440, 1514, 1552, 1592, 1665, 1709, 3163, 3194, 3207, 3212, 3282, 3846
Zero-point energy: 346 kJ/mol
Entropy at 298.15 K (vibrations below 60 cm^-1 counted as 60): 397.9 J/(mol K)
Rotational constants (GHz): 3.717, 0.488, 0.431